**Bond strengths (calculated, isolated molecules, 298.15 K, ±0.02 eV)**

CC(Br)c1ccncc1

bond	radicals formed	bond dissociation enthalpy (eV)
C-H	CC(Br)c1[c]cncc1 + [H]	4.911
C-H	CC(Br)c1c[c]ncc1 + [H]	4.656
C-C	C[CH]Br + [c]1ccncc1	4.349
C-H	[CH2]C(Br)c1ccncc1 + [H]	4.327
C-H	C[C](Br)c1ccncc1 + [H]	3.796
C-C	[CH3] + Br[CH]c1ccncc1	3.417
C-Br	C[CH]c1ccncc1 + [Br]	2.535

CC(C)(C)C(Br)CCO

bond	radicals formed	bond dissociation enthalpy (eV)
O-H	CC(C)(C)C(Br)CC[O] + [H]	4.549
C-H	[CH2]C(C)(C)C(Br)CCO + [H]	4.408
C-H	CC(C)(C)[C](Br)CCO + [H]	4.247
C-H	CC(C)(C)C(Br)[CH]CO + [H]	4.184
C-H	CC(C)(C)C(Br)C[CH]O + [H]	4.158
C-O	[CH2]CC(Br)C(C)(C)C + [OH]	4.126
C-C	CC(C)(C)[CH]Br + [CH2]CO	3.837
C-C	C[C](C)C + OCC[CH]Br	3.714
C-C	[CH2]C(Br)C(C)(C)C + [CH2]O	3.655
C-C	[CH3] + C[C](C)C(Br)CCO	3.540
C-Br	CC(C)(C)[CH]CCO + [Br]	3.088

CC(C)(C)C(Br)CS

bond	radicals formed	bond dissociation enthalpy (eV)
C-H	[CH2]C(C)(C)C(Br)CS + [H]	4.401
C-H	CC(C)(C)[C](Br)CS + [H]	4.130
C-H	CC(C)(C)C(Br)[CH]S + [H]	3.937
S-H	CC(C)(C)C(Br)C[S] + [H]	3.811
C-C	C[C](C)C + SC[CH]Br	3.652
C-C	CC(C)(C)[CH]Br + [CH2]S	3.534
C-C	[CH3] + C[C](C)C(Br)CS	3.522
C-S	[CH2]C(Br)C(C)(C)C + [SH]	3.112
C-Br	CC(C)(C)[CH]CS + [Br]	3.026

CC(C)(C)CC(Br)CCO

bond	radicals formed	bond dissociation enthalpy (eV)
O-H	CC(C)(C)CC(Br)CC[O] + [H]	4.557
C-H	[CH2]C(C)(C)CC(Br)CCO + [H]	4.402
C-H	CC(C)(C)CC(Br)C[CH]O + [H]	4.128
C-H	CC(C)(C)CC(Br)[CH]CO + [H]	4.123
C-H	CC(C)(C)[CH]C(Br)CCO + [H]	4.118
C-O	[CH2]CC(Br)CC(C)(C)C + [OH]	4.115
C-H	CC(C)(C)C[C](Br)CCO + [H]	4.106
C-C	[CH2]C(C)(C)C + OCC[CH]Br	3.808
C-C	CC(C)(C)C[CH]Br + [CH2]CO	3.795
C-C	[CH3] + C[C](C)CC(Br)CCO	3.662
C-C	[CH2]C(Br)CC(C)(C)C + [CH2]O	3.644
C-C	C[C](C)C + [CH2]C(Br)CCO	3.568
C-Br	CC(C)(C)C[CH]CCO + [Br]	3.010